Reaction enthalpies from bond strengths, calculated (isolated molecules, 298.15 K, bond dissociation enthalpies in kJ/mol, machine-learned potential, ±1.9 kJ/mol)

O=CCC(=O)CS + C → CCC(=O)CS + C=O; broken C-C in O=CCC(=O)CS 317, C-H in C 438; formed C-C in CCC(=O)CS 354, C-H in C=O 368; ΔH 755 - 722 = 33 kJ/mol